# Conformers (computed, isolated molecules, atoms numbered as in the SMILES, hydrogens last, ±0.1 kcal/mol)

## O=S(=O)(N[C@]12CCCC[C@@H]1CSC2)[C@@H]1CCCOC1

conformer: shape | energy above the lowest (kcal/mol)
1: O1-S2-N4-C5 14°; S2-N4-C5-C6 -71°; O1-S2-C14-C15 -176°; N4 on C5 axial; C13 on C5 equatorial; C11 on C10 equatorial; S2 on C14 equatorial | 0.00
2: O1-S2-N4-C5 121°; S2-N4-C5-C6 -57°; O1-S2-C14-C15 -179°; N4 on C5 axial; C13 on C5 equatorial; C11 on C10 equatorial; S2 on C14 equatorial | 1.09
3: O1-S2-N4-C5 -13°; S2-N4-C5-C6 -62°; O1-S2-C14-C15 -62°; N4 on C5 axial; C13 on C5 equatorial; C11 on C10 equatorial; S2 on C14 equatorial | 1.15
4: O1-S2-N4-C5 114°; S2-N4-C5-C6 -55°; O1-S2-C14-C15 -57°; N4 on C5 axial; C13 on C5 equatorial; C11 on C10 equatorial; S2 on C14 equatorial | 1.64
5: O1-S2-N4-C5 4°; S2-N4-C5-C6 -74°; O1-S2-C14-C15 163°; N4 on C5 axial; C13 on C5 equatorial; C11 on C10 equatorial; S2 on C14 equatorial | 4.26

## CO[C@]1(N(C)[C@H](C=O)C(C)C)[C@H]2COC[C@@H](O)[C@H](S)[C@@H]2C[C@H]1F

1: C1-O2-C3-N4 -59°; O2-C3-N4-C5 -47°; C3-N4-C6-C7 -83°; N4-C6-C7-O8 116°; N4-C6-C9-C10 -51° | 0.00
2: C1-O2-C3-N4 -163°; O2-C3-N4-C5 -84°; C3-N4-C6-C7 -76°; N4-C6-C7-O8 150°; N4-C6-C9-C10 -43° | 2.82
3: C1-O2-C3-N4 61°; O2-C3-N4-C5 -75°; C3-N4-C6-C7 -86°; N4-C6-C7-O8 -6°; N4-C6-C9-C10 93° | 3.99
4: C1-O2-C3-N4 -66°; O2-C3-N4-C5 99°; C3-N4-C6-C7 -136°; N4-C6-C7-O8 -148°; N4-C6-C9-C10 -80° | 5.03
5: C1-O2-C3-N4 162°; O2-C3-N4-C5 -43°; C3-N4-C6-C7 -75°; N4-C6-C7-O8 -11°; N4-C6-C9-C10 79° | 6.31